# Computed acidities of C=CC(CC(C=C)c1ccccc1)C(=O)O (gas phase, 298.15 K, ±3 kJ/mol)

ion formed: atom | deprotonation enthalpy (kJ/mol)
C=CC(CC(C=C)c1ccccc1)C(=O)[O-]: O | 1409.3
C=C[C-](CC(C=C)c1ccccc1)C(=O)O: C | 1457.3